**Calculated reaction thermochemistry (gas phase, 298.15 K, machine-learned potential, ±3 kJ/mol)**

| reaction | type | ΔH (kJ/mol) | Gibbs energy of reaction (kJ/mol) | log10 K |
| --- | --- | --- | --- | --- |
| CN=C(C)CF + methane (C) → ethane (CC) + CN=CCF | exchange of groups with methane | 24.3 | 23.7 | -4.2 |
| CN=C(C)CF + chlorine (ClCl) → CN=C(CF)CCl + hydrogen chloride (Cl) | chlorination of a saturated carbon | -105.7 | -102.3 | 17.9 |
| CC(C)CCC(C)C#N + chlorine (ClCl) → CC(C)CC(Cl)C(C)C#N + hydrogen chloride (Cl) | chlorination of a saturated carbon | -124.8 | -122.1 | 21.4 |
| CC(C)CCC(C)C#N + chlorine (ClCl) → CC(C#N)CCC(C)CCl + hydrogen chloride (Cl) | chlorination of a saturated carbon | -122.3 | -119.5 | 20.9 |
| NCNC(=O)OCC(N)=O + chlorine (ClCl) → NCNC(=O)OC(Cl)C(N)=O + hydrogen chloride (Cl) | chlorination of a saturated carbon | -106.7 | -106.6 | 18.7 |
| NCNC(=O)OCC(N)=O + chlorine (ClCl) → NC(=O)COC(=O)NC(N)Cl + hydrogen chloride (Cl) | chlorination of a saturated carbon | -134.0 | -131.7 | 23.1 |
| CC#Cc1cc(-c2ccc(N)cc2)no1 + nitric acid (O[N+](=O)[O-]) → CC#Cc1cc(-c2ccc(N)cc2[N+](=O)[O-])no1 + water (O) | nitration of the aromatic ring with nitric acid | -106.5 | -99.3 | 17.4 |
| CC#Cc1cc(-c2ccc(N)cc2)no1 + chlorine (ClCl) → CC#Cc1cc(-c2ccc(N)c(Cl)c2)no1 + hydrogen chloride (Cl) | chlorination of the aromatic ring | -127.0 | -123.7 | 21.7 |
| CC(=O)NC1CCC(Br)CC1 + hydrogen chloride (Cl) → CC(=O)NC1CCC(Cl)CC1 + hydrogen bromide (Br) | exchange of bromine for chlorine | 8.0 | 7.7 | -1.4 |
| CC(=O)NC1CCC(Br)CC1 + chlorine (ClCl) → CC(=O)NC1CCC(Br)CC1Cl + hydrogen chloride (Cl) | chlorination of a saturated carbon | -132.0 | -129.2 | 22.6 |
| NC(=O)c1cccnc1N + nitric acid (O[N+](=O)[O-]) → NC(=O)c1cc([N+](=O)[O-])cnc1N + water (O) | nitration of the aromatic ring with nitric acid | -128.7 | -123.3 | 21.6 |
| NC(=O)c1cccnc1N + chlorine (ClCl) → NC(=O)c1c(Cl)ccnc1N + hydrogen chloride (Cl) | chlorination of the aromatic ring | -110.4 | -108.0 | 18.9 |